## Effects of one substituent, calculated (isolated molecules, 298.15 K, from a machine-learned potential, ±2 kJ/mol)

### Bond dissociation enthalpy

{"substituent": "ethynyl", "molecule": "C#CCOC(=O)C(O)C=C", "product": "C#CCOC(=O)C([O])C=C + [H]", "bond_dissociation_enthalpy_kj_per_mol": 464.9}
{"substituent": "trifluoromethyl", "molecule": "C=CC(O)C(=O)OCC(F)(F)F", "product": "C=CC([O])C(=O)OCC(F)(F)F + [H]", "bond_dissociation_enthalpy_kj_per_mol": 465.3}
{"substituent": "methoxy", "molecule": "C=CC(O)C(=O)OCOC", "product": "C=CC([O])C(=O)OCOC + [H]", "bond_dissociation_enthalpy_kj_per_mol": 470.0}
{"substituent": "carbamoyl", "molecule": "C=CC(O)C(=O)OCC(N)=O", "product": "C=CC([O])C(=O)OCC(N)=O + [H]", "bond_dissociation_enthalpy_kj_per_mol": 458.8}
{"substituent": "methylthio", "molecule": "C=CC(O)C(=O)OCSC", "product": "C=CC([O])C(=O)OCSC + [H]", "bond_dissociation_enthalpy_kj_per_mol": 466.2}
{"substituent": "formyl", "molecule": "C=CC(O)C(=O)OCC=O", "product": "C=CC([O])C(=O)OCC=O + [H]", "bond_dissociation_enthalpy_kj_per_mol": 465.5}
{"substituent": "nitro", "molecule": "C=CC(O)C(=O)OC[N+](=O)[O-]", "product": "C=CC([O])C(=O)OC[N+](=O)[O-] + [H]", "bond_dissociation_enthalpy_kj_per_mol": 462.2}
{"substituent": "hydroxy", "molecule": "C=CC(O)C(=O)OCO", "product": "C=CC([O])C(=O)OCO + [H]", "bond_dissociation_enthalpy_kj_per_mol": 464.8}
{"substituent": "ethyl", "molecule": "C=CC(O)C(=O)OCCC", "product": "C=CC([O])C(=O)OCCC + [H]", "bond_dissociation_enthalpy_kj_per_mol": 463.8}
{"substituent": "cyano", "molecule": "C=CC(O)C(=O)OCC#N", "product": "C=CC([O])C(=O)OCC#N + [H]", "bond_dissociation_enthalpy_kj_per_mol": 463.3}
{"substituent": "chloro", "molecule": "C=CC(O)C(=O)OCCl", "product": "C=CC([O])C(=O)OCCl + [H]", "bond_dissociation_enthalpy_kj_per_mol": 461.0}
{"substituent": "acetamido", "molecule": "C=CC(O)C(=O)OCNC(C)=O", "product": "C=CC([O])C(=O)OCNC(C)=O + [H]", "bond_dissociation_enthalpy_kj_per_mol": 467.1}
{"substituent": "tert-butyl", "molecule": "C=CC(O)C(=O)OCC(C)(C)C", "product": "C=CC([O])C(=O)OCC(C)(C)C + [H]", "bond_dissociation_enthalpy_kj_per_mol": 464.2}
{"substituent": "methyl", "molecule": "C=CC(O)C(=O)OCC", "product": "C=CC([O])C(=O)OCC + [H]", "bond_dissociation_enthalpy_kj_per_mol": 465.8}
{"substituent": "hydroxymethyl", "molecule": "C=CC(O)C(=O)OCCO", "product": "C=CC([O])C(=O)OCCO + [H]", "bond_dissociation_enthalpy_kj_per_mol": 464.9}
{"substituent": "dimethylamino", "molecule": "C=CC(O)C(=O)OCN(C)C", "product": "C=CC([O])C(=O)OCN(C)C + [H]", "bond_dissociation_enthalpy_kj_per_mol": 466.2}
{"substituent": "vinyl", "molecule": "C=CCOC(=O)C(O)C=C", "product": "C=CCOC(=O)C([O])C=C + [H]", "bond_dissociation_enthalpy_kj_per_mol": 464.6}
{"substituent": "phenyl", "molecule": "C=CC(O)C(=O)OCc1ccccc1", "product": "C=CC([O])C(=O)OCc1ccccc1 + [H]", "bond_dissociation_enthalpy_kj_per_mol": 465.1}
{"substituent": "carboxy", "molecule": "C=CC(O)C(=O)OCC(=O)O", "product": "C=CC([O])C(=O)OCC(=O)O + [H]", "bond_dissociation_enthalpy_kj_per_mol": 462.9}
{"substituent": "methoxycarbonyl", "molecule": "C=CC(O)C(=O)OCC(=O)OC", "product": "C=CC([O])C(=O)OCC(=O)OC + [H]", "bond_dissociation_enthalpy_kj_per_mol": 466.3}
{"substituent": "cyclopropyl", "molecule": "C=CC(O)C(=O)OCC1CC1", "product": "C=CC([O])C(=O)OCC1CC1 + [H]", "bond_dissociation_enthalpy_kj_per_mol": 467.2}
{"substituent": "acetoxy", "molecule": "C=CC(O)C(=O)OCOC(C)=O", "product": "C=CC([O])C(=O)OCOC(C)=O + [H]", "bond_dissociation_enthalpy_kj_per_mol": 462.2}
{"substituent": "amino", "molecule": "C=CC(O)C(=O)OCN", "product": "C=CC([O])C(=O)OCN + [H]", "bond_dissociation_enthalpy_kj_per_mol": 473.7}
{"substituent": "aminomethyl", "molecule": "C=CC(O)C(=O)OCCN", "product": "C=CC([O])C(=O)OCCN + [H]", "bond_dissociation_enthalpy_kj_per_mol": 467.9}
{"substituent": "bromo", "molecule": "C=CC(O)C(=O)OCBr", "product": "C=CC([O])C(=O)OCBr + [H]", "bond_dissociation_enthalpy_kj_per_mol": 462.8}
{"substituent": "methylsulfonyl", "molecule": "C=CC(O)C(=O)OCS(C)(=O)=O", "product": "C=CC([O])C(=O)OCS(C)(=O)=O + [H]", "bond_dissociation_enthalpy_kj_per_mol": 465.3}
{"substituent": "mercapto", "molecule": "C=CC(O)C(=O)OCS", "product": "C=CC([O])C(=O)OCS + [H]", "bond_dissociation_enthalpy_kj_per_mol": 465.6}
{"substituent": "isopropyl", "molecule": "C=CC(O)C(=O)OCC(C)C", "product": "C=CC([O])C(=O)OCC(C)C + [H]", "bond_dissociation_enthalpy_kj_per_mol": 465.2}
{"substituent": "benzyl", "molecule": "C=CC(O)C(=O)OCCc1ccccc1", "product": "C=CC([O])C(=O)OCCc1ccccc1 + [H]", "bond_dissociation_enthalpy_kj_per_mol": 465.3}
{"substituent": "fluoro", "molecule": "C=CC(O)C(=O)OCF", "product": "C=CC([O])C(=O)OCF + [H]", "bond_dissociation_enthalpy_kj_per_mol": 464.0}
{"substituent": "acetyl", "molecule": "C=CC(O)C(=O)OCC(C)=O", "product": "C=CC([O])C(=O)OCC(C)=O + [H]", "bond_dissociation_enthalpy_kj_per_mol": 462.7}
{"substituent": "H", "molecule": "C=CC(O)C(=O)OC", "product": "C=CC([O])C(=O)OC + [H]", "bond_dissociation_enthalpy_kj_per_mol": 464.8}

{"substituent": "bromo", "molecule": "O=C(NCBr)OCCO", "product": "O=[C]NCBr + [O]CCO", "bond_dissociation_enthalpy_kj_per_mol": 424.9}
{"substituent": "mercapto", "molecule": "O=C(NCS)OCCO", "product": "O=[C]NCS + [O]CCO", "bond_dissociation_enthalpy_kj_per_mol": 422.6}
{"substituent": "dimethylamino", "molecule": "CN(C)CNC(=O)OCCO", "product": "CN(C)CN[C]=O + [O]CCO", "bond_dissociation_enthalpy_kj_per_mol": 420.0}
{"substituent": "vinyl", "molecule": "C=CCNC(=O)OCCO", "product": "C=CCN[C]=O + [O]CCO", "bond_dissociation_enthalpy_kj_per_mol": 419.0}
{"substituent": "ethynyl", "molecule": "C#CCNC(=O)OCCO", "product": "C#CCN[C]=O + [O]CCO", "bond_dissociation_enthalpy_kj_per_mol": 418.0}
{"substituent": "nitro", "molecule": "O=C(NC[N+](=O)[O-])OCCO", "product": "O=[C]NC[N+](=O)[O-] + [O]CCO", "bond_dissociation_enthalpy_kj_per_mol": 428.4}
{"substituent": "cyclopropyl", "molecule": "O=C(NCC1CC1)OCCO", "product": "O=[C]NCC1CC1 + [O]CCO", "bond_dissociation_enthalpy_kj_per_mol": 418.2}
{"substituent": "chloro", "molecule": "O=C(NCCl)OCCO", "product": "O=[C]NCCl + [O]CCO", "bond_dissociation_enthalpy_kj_per_mol": 422.6}
{"substituent": "tert-butyl", "molecule": "CC(C)(C)CNC(=O)OCCO", "product": "CC(C)(C)CN[C]=O + [O]CCO", "bond_dissociation_enthalpy_kj_per_mol": 419.6}
{"substituent": "hydroxymethyl", "molecule": "O=C(NCCO)OCCO", "product": "O=[C]NCCO + [O]CCO", "bond_dissociation_enthalpy_kj_per_mol": 417.3}
{"substituent": "ethyl", "molecule": "CCCNC(=O)OCCO", "product": "CCCN[C]=O + [O]CCO", "bond_dissociation_enthalpy_kj_per_mol": 419.1}
{"substituent": "carbamoyl", "molecule": "NC(=O)CNC(=O)OCCO", "product": "NC(=O)CN[C]=O + [O]CCO", "bond_dissociation_enthalpy_kj_per_mol": 419.9}
{"substituent": "phenyl", "molecule": "O=C(NCc1ccccc1)OCCO", "product": "O=[C]NCc1ccccc1 + [O]CCO", "bond_dissociation_enthalpy_kj_per_mol": 419.5}
{"substituent": "methoxycarbonyl", "molecule": "COC(=O)CNC(=O)OCCO", "product": "COC(=O)CN[C]=O + [O]CCO", "bond_dissociation_enthalpy_kj_per_mol": 416.8}
{"substituent": "fluoro", "molecule": "O=C(NCF)OCCO", "product": "O=[C]NCF + [O]CCO", "bond_dissociation_enthalpy_kj_per_mol": 418.4}
{"substituent": "acetoxy", "molecule": "CC(=O)OCNC(=O)OCCO", "product": "CC(=O)OCN[C]=O + [O]CCO", "bond_dissociation_enthalpy_kj_per_mol": 412.0}
{"substituent": "hydroxy", "molecule": "O=C(NCO)OCCO", "product": "O=[C]NCO + [O]CCO", "bond_dissociation_enthalpy_kj_per_mol": 420.2}
{"substituent": "H", "molecule": "CNC(=O)OCCO", "product": "CN[C]=O + [O]CCO", "bond_dissociation_enthalpy_kj_per_mol": 418.6}
{"substituent": "amino", "molecule": "NCNC(=O)OCCO", "product": "NCN[C]=O + [O]CCO", "bond_dissociation_enthalpy_kj_per_mol": 414.4}
{"substituent": "benzyl", "molecule": "O=C(NCCc1ccccc1)OCCO", "product": "O=[C]NCCc1ccccc1 + [O]CCO", "bond_dissociation_enthalpy_kj_per_mol": 417.1}
{"substituent": "acetyl", "molecule": "CC(=O)CNC(=O)OCCO", "product": "CC(=O)CN[C]=O + [O]CCO", "bond_dissociation_enthalpy_kj_per_mol": 419.9}
{"substituent": "formyl", "molecule": "O=CCNC(=O)OCCO", "product": "O=[C]NCC=O + [O]CCO", "bond_dissociation_enthalpy_kj_per_mol": 420.3}
{"substituent": "methylthio", "molecule": "CSCNC(=O)OCCO", "product": "CSCN[C]=O + [O]CCO", "bond_dissociation_enthalpy_kj_per_mol": 419.6}
{"substituent": "methoxy", "molecule": "COCNC(=O)OCCO", "product": "COCN[C]=O + [O]CCO", "bond_dissociation_enthalpy_kj_per_mol": 419.6}
{"substituent": "methylsulfonyl", "molecule": "CS(=O)(=O)CNC(=O)OCCO", "product": "CS(=O)(=O)CN[C]=O + [O]CCO", "bond_dissociation_enthalpy_kj_per_mol": 427.3}
{"substituent": "methyl", "molecule": "CCNC(=O)OCCO", "product": "CCN[C]=O + [O]CCO", "bond_dissociation_enthalpy_kj_per_mol": 419.3}
{"substituent": "carboxy", "molecule": "O=C(O)CNC(=O)OCCO", "product": "O=[C]NCC(=O)O + [O]CCO", "bond_dissociation_enthalpy_kj_per_mol": 420.1}
{"substituent": "trifluoromethyl", "molecule": "O=C(NCC(F)(F)F)OCCO", "product": "O=[C]NCC(F)(F)F + [O]CCO", "bond_dissociation_enthalpy_kj_per_mol": 422.3}
{"substituent": "aminomethyl", "molecule": "NCCNC(=O)OCCO", "product": "NCCN[C]=O + [O]CCO", "bond_dissociation_enthalpy_kj_per_mol": 414.6}
{"substituent": "cyano", "molecule": "N#CCNC(=O)OCCO", "product": "N#CCN[C]=O + [O]CCO", "bond_dissociation_enthalpy_kj_per_mol": 421.8}
{"substituent": "isopropyl", "molecule": "CC(C)CNC(=O)OCCO", "product": "CC(C)CN[C]=O + [O]CCO", "bond_dissociation_enthalpy_kj_per_mol": 418.0}
{"substituent": "acetamido", "molecule": "CC(=O)NCNC(=O)OCCO", "product": "CC(=O)NCN[C]=O + [O]CCO", "bond_dissociation_enthalpy_kj_per_mol": 418.3}

### Deprotonation enthalpy

{"substituent": "fluoro", "molecule": "Fc1ccc(-c2ccccc2)[nH]1", "product": "Fc1ccc(-c2ccccc2)[n-]1", "deprotonation_enthalpy_kj_per_mol": 1415.6}
{"substituent": "silyl", "molecule": "[SiH3]c1ccc(-c2ccccc2)[nH]1", "product": "[SiH3]c1ccc(-c2ccccc2)[n-]1", "deprotonation_enthalpy_kj_per_mol": 1436.2}
{"substituent": "acetoxy", "molecule": "CC(=O)Oc1ccc(-c2ccccc2)[nH]1", "product": "CC(=O)Oc1ccc(-c2ccccc2)[n-]1", "deprotonation_enthalpy_kj_per_mol": 1412.9}
{"substituent": "vinyl", "molecule": "C=Cc1ccc(-c2ccccc2)[nH]1", "product": "C=Cc1ccc(-c2ccccc2)[n-]1", "deprotonation_enthalpy_kj_per_mol": 1441.2}
{"substituent": "trimethylsilyl", "molecule": "C[Si](C)(C)c1ccc(-c2ccccc2)[nH]1", "product": "C[Si](C)(C)c1ccc(-c2ccccc2)[n-]1", "deprotonation_enthalpy_kj_per_mol": 1447.9}
{"substituent": "methylthio", "molecule": "CSc1ccc(-c2ccccc2)[nH]1", "product": "CSc1ccc(-c2ccccc2)[n-]1", "deprotonation_enthalpy_kj_per_mol": 1435.3}
{"substituent": "dimethylamino", "molecule": "CN(C)c1ccc(-c2ccccc2)[nH]1", "product": "CN(C)c1ccc(-c2ccccc2)[n-]1", "deprotonation_enthalpy_kj_per_mol": 1447.7}
{"substituent": "H", "molecule": "c1ccc(-c2ccc[nH]2)cc1", "product": "c1ccc(-c2ccc[n-]2)cc1", "deprotonation_enthalpy_kj_per_mol": 1459.9}
{"substituent": "tert-butyl", "molecule": "CC(C)(C)c1ccc(-c2ccccc2)[nH]1", "product": "CC(C)(C)c1ccc(-c2ccccc2)[n-]1", "deprotonation_enthalpy_kj_per_mol": 1450.2}
{"substituent": "methoxycarbonyl", "molecule": "COC(=O)c1ccc(-c2ccccc2)[nH]1", "product": "COC(=O)c1ccc(-c2ccccc2)[n-]1", "deprotonation_enthalpy_kj_per_mol": 1430.6}
{"substituent": "formyl", "molecule": "O=Cc1ccc(-c2ccccc2)[nH]1", "product": "O=Cc1ccc(-c2ccccc2)[n-]1", "deprotonation_enthalpy_kj_per_mol": 1413.2}
{"substituent": "chloro", "molecule": "Clc1ccc(-c2ccccc2)[nH]1", "product": "Clc1ccc(-c2ccccc2)[n-]1", "deprotonation_enthalpy_kj_per_mol": 1416.2}
{"substituent": "oxiranyl", "molecule": "c1ccc(-c2ccc(C3CO3)[nH]2)cc1", "product": "c1ccc(-c2ccc(C3CO3)[n-]2)cc1", "deprotonation_enthalpy_kj_per_mol": 1440.2}
{"substituent": "nitro", "molecule": "O=[N+]([O-])c1ccc(-c2ccccc2)[nH]1", "product": "O=[N+]([O-])c1ccc(-c2ccccc2)[n-]1", "deprotonation_enthalpy_kj_per_mol": 1381.0}